## Electron affinities of radicals (calculated, gas phase, 298.15 K, ±0.02 eV)

radical: anion | electron affinity (eV)
- [CH2]C(=O)Nc1c[nH]c(C#N)n1: [CH2-]C(=O)Nc1c[nH]c(C#N)n1 | 2.103
- CC(=O)[N]c1c[nH]c(C#N)n1: CC(=O)[N-]c1c[nH]c(C#N)n1 | 3.027
- CC(=O)NC1=C[N]C(C#N)=N1: CC(=O)Nc1c[n-]c(C#N)n1 | 3.339
- [CH2]C(=O)Nc1c[nH]c(C(=O)O)n1: [CH2-]C(=O)Nc1c[nH]c(C(=O)O)n1 | 2.198
- CC(=O)[N]c1c[nH]c(C(=O)O)n1: CC(=O)[N-]c1c[nH]c(C(=O)O)n1 | 3.036
- CC(=O)NC1=C[N]C(C(=O)O)=N1: CC(=O)Nc1c[n-]c(C(=O)O)n1 | 3.397
- CC(=O)Nc1c[nH]c(C([O])=O)n1: CC(=O)Nc1c[nH]c(C(=O)[O-])n1 | 4.005
- [CH2]C(=O)Nc1c[nH]c(C(C)=O)n1: [CH2-]C(=O)Nc1c[nH]c(C(C)=O)n1 | 1.973
- CC(=O)[N]c1c[nH]c(C(C)=O)n1: CC(=O)[N-]c1c[nH]c(C(C)=O)n1 | 2.795
- CC(=O)NC1=C[N]C(C(C)=O)=N1: CC(=O)Nc1c[n-]c(C(C)=O)n1 | 3.097
- [CH2]C(=O)c1nc(NC(C)=O)c[nH]1: [CH2-]C(=O)c1nc(NC(C)=O)c[nH]1 | 2.334
- [CH2]C(=O)Nc1c[nH]c(C(N)=O)n1: [CH2-]C(=O)Nc1c[nH]c(C(N)=O)n1 | 1.925
- CC(=O)[N]c1c[nH]c(C(N)=O)n1: CC(=O)[N-]c1c[nH]c(C(N)=O)n1 | 2.732
- CC(=O)NC1=C[N]C(C(N)=O)=N1: CC(=O)Nc1c[n-]c(C(N)=O)n1 | 3.012
- CC(=O)Nc1c[nH]c(C([NH])=O)n1: CC(=O)Nc1c[nH]c(C([NH-])=O)n1 | 3.324
- [CH2]C(=O)Nc1c[nH]c(C2CC2)n1: [CH2-]C(=O)Nc1c[nH]c(C2CC2)n1 | 1.600
- CC(=O)[N]c1c[nH]c(C2CC2)n1: CC(=O)[N-]c1c[nH]c(C2CC2)n1 | 2.269
- CC(=O)NC1=C[N]C(C2CC2)=N1: CC(=O)Nc1c[n-]c(C2CC2)n1 | 2.305
- CC(=O)[N]c1c[nH]c(CN)n1: CC(=O)[N-]c1c[nH]c(CN)n1 | 2.296
- CC(=O)NC1=C[N]C(CN)=N1: CC(=O)Nc1c[n-]c(CN)n1 | 2.662
- CC(=O)Nc1c[nH]c(C[NH])n1: CC(=O)Nc1c[nH]c(C[NH-])n1 | 1.544